# Tautomers, computed (isolated molecules, 298.15 K, machine-learned potential, ±4 kJ/mol)

tautomer A	tautomer B	ΔH (A to B) (kJ/mol)	ΔG (A to B) (kJ/mol)
C=Cc1cc(NN)c(C=Nc2cccc(N(C)C)c2)c(Br)c1C	CCc1cc(N=N)c(C=Nc2cccc(N(C)C)c2)c(Br)c1C	25.8	27.0
C=Cc1cc(NN)c(C=Nc2cccc(N(C)C)c2)c(Br)c1C	C=CC1CC(=NN)C(C=Nc2cccc(N(C)C)c2)=C(Br)C1=C	108.3	112.1
C=Cc1cc(NN)c(C=Nc2cccc(N(C)C)c2)c(Br)c1C	C=CC1=CC(=NN)C(=CNc2cccc(N(C)C)c2)C(Br)=C1C	27.7	30.1
C=Cc1cc(NN)c(C=Nc2cccc(N(C)C)c2)c(Br)c1C	CC=C1C=C(N=N)C(C=Nc2cccc(N(C)C)c2)C(Br)=C1C	90.1	90.4